## Computed bonds broken and formed (isolated molecules, 298.15 K, bond dissociation enthalpies in kcal/mol, ±0.5 kcal/mol)

COCC1NC1C(C)=O + N -> CON + CC(=O)C1NC1C: ΔH 34.2 kcal/mol
  broken: O-C in COCC1NC1C(C)=O 81.6, N-H in N 107.2
  formed: O-N in CON 55.3, C-H in CC(=O)C1NC1C 99.3